**Computed enthalpies of homolysis (gas phase, 298.15 K, some bonds left out, ±0.019 eV)**

**CC#CCN=C[N+](=O)[O-]**

bond	radicals formed	enthalpy of homolysis (eV)
C-C	methyl radical, [CH3] + [C]#CCN=C[N+](=O)[O-]	5.511
C-C	[C]#CC + [CH2]N=C[N+](=O)[O-]	4.675
C-H	CC#CCN=[C][N+](=O)[O-] + hydrogen atom, [H]	4.407
C-H	[CH2]C#CCN=C[N+](=O)[O-] + hydrogen atom, [H]	3.974
C-H	CC#C[CH]N=C[N+](=O)[O-] + hydrogen atom, [H]	3.360
C-N	[CH2]C#CC + [N]=C[N+](=O)[O-]	2.916
C-N	[CH]=NCC#CC + O=[N+][O-]	2.424

**C=CCN=CC**

bond	radicals formed	enthalpy of homolysis (eV)
C-H	[CH]=CCN=CC + hydrogen atom, [H]	4.837
C-H	C=[C]CN=CC + hydrogen atom, [H]	4.714
C-H	C=CCN=[C]C + hydrogen atom, [H]	4.200
C-H	[CH2]C=NCC=C + hydrogen atom, [H]	3.951
C-C	[CH]=NCC=C + methyl radical, [CH3]	3.947
C-C	vinyl radical, [CH]=C + [CH2]N=CC	3.839
C-H	C=C[CH]N=CC + hydrogen atom, [H]	3.301
C-N	allyl radical, [CH2]C=C + CC=[N]	2.599

**N#CCC(O)CO**

bond	radicals formed	enthalpy of homolysis (eV)
C-C	[C]#N + [CH2]C(O)CO	5.271
O-H	N#CCC([O])CO + hydrogen atom, [H]	4.693
O-H	N#CCC(O)C[O] + hydrogen atom, [H]	4.630
C-O	N#CC[CH]CO + hydroxyl radical, [OH]	4.281
C-O	[CH2]C(O)CC#N + hydroxyl radical, [OH]	4.194
C-H	N#CCC(O)[CH]O + hydrogen atom, [H]	4.179
C-H	N#CC[C](O)CO + hydrogen atom, [H]	4.152
C-H	N#C[CH]C(O)CO + hydrogen atom, [H]	4.140
C-C	N#CC[CH]O + [CH2]O	3.761
C-C	[CH2]C#N + O[CH]CO	3.479

**CSC(C)CC#N**

bond	radicals formed	enthalpy of homolysis (eV)
C-C	[CH2]C(C)SC + [C]#N	5.199
C-H	[CH2]C(CC#N)SC + hydrogen atom, [H]	4.412
C-H	[CH2]SC(C)CC#N + hydrogen atom, [H]	4.095
C-H	CS[C](C)CC#N + hydrogen atom, [H]	4.044
C-H	CSC(C)[CH]C#N + hydrogen atom, [H]	3.973
C-C	CS[CH]CC#N + methyl radical, [CH3]	3.647
C-C	C[CH]SC + [CH2]C#N	3.292
C-S	methyl radical, [CH3] + CC([S])CC#N	3.234
C-S	C[S] + C[CH]CC#N	3.150

**CC(=O)CC(C)N=O**

bond	radicals formed	enthalpy of homolysis (eV)
C-H	[CH2]C(CC(C)=O)N=O + hydrogen atom, [H]	4.405
C-H	[CH2]C(=O)CC(C)N=O + hydrogen atom, [H]	4.179
C-H	CC(=O)[CH]C(C)N=O + hydrogen atom, [H]	4.053
C-C	methyl radical, [CH3] + CC(C[C]=O)N=O	3.706
C-H	C[C](CC(C)=O)N=O + hydrogen atom, [H]	2.974
C-C	CC(=O)C[CH]N=O + methyl radical, [CH3]	2.620
C-C	[CH2]C(C)=O + C[CH]N=O	2.330
C-N	C[CH]CC(C)=O + [N]=O	1.744

**COC=CCC#N**

bond	radicals formed	enthalpy of homolysis (eV)
C-H	COC=[C]CC#N + hydrogen atom, [H]	4.855
C-H	CO[C]=CCC#N + hydrogen atom, [H]	4.760
C-C	[CH2]C=COC + [C]#N	4.552
C-O	methoxy radical, C[O] + [CH]=CCC#N	4.391
C-H	[CH2]OC=CCC#N + hydrogen atom, [H]	4.262
C-C	[CH]=COC + [CH2]C#N	4.089
C-H	COC=C[CH]C#N + hydrogen atom, [H]	3.453
C-O	methyl radical, [CH3] + N#CCC=C[O]	2.706

**Oc1ccoc1Cl**

bond	radicals formed	enthalpy of homolysis (eV)
C-H	Oc1[c]coc1Cl + hydrogen atom, [H]	5.249
C-H	Oc1c[c]oc1Cl + hydrogen atom, [H]	5.217
C-O	hydroxyl radical, [OH] + Clc1[c]cco1	4.998
C-Cl	Oc1[c]occ1 + chlorine atom, [Cl]	4.469
O-H	[O]c1ccoc1Cl + hydrogen atom, [H]	3.481

**CC(C)CC(C)F**

bond	radicals formed	enthalpy of homolysis (eV)
C-F	C[CH]CC(C)C + fluorine atom, [F]	4.985
C-H	[CH2]C(F)CC(C)C + hydrogen atom, [H]	4.472
C-H	[CH2]C(C)CC(C)F + hydrogen atom, [H]	4.408
C-H	CC(C)[CH]C(C)F + hydrogen atom, [H]	4.346
C-H	C[C](F)CC(C)C + hydrogen atom, [H]	4.238
C-H	C[C](C)CC(C)F + hydrogen atom, [H]	4.192
C-C	CC(C)C[CH]F + methyl radical, [CH3]	3.987
C-C	[CH2]C(C)C + C[CH]F	3.948
C-C	isopropyl radical, C[CH]C + [CH2]C(C)F	3.849
C-C	methyl radical, [CH3] + C[CH]CC(C)F	3.824